Proton affinities, calculated (gas phase, 298.15 K, ±0.019 eV)

C#CCC=N:

ion formed,atom,proton affinity (eV)
C#CCC=[NH2+],N,9.421

CC(C)(C)C1C=COC1:

ion formed,atom,proton affinity (eV)
CC(C)(C)C1C=C[OH+]C1,O,8.290